**Enthalpies of isomers of C18H21FN4O, calculated (isolated molecules, 298.15 K, machine-learned potential, ±1.4 kJ/mol)**

isomer	enthalpy above the lowest of these (kJ/mol)
F[C@]1(/C=C/CCc2[nH]ncc2/C=N/c2cccnc2)CCCOC1	0.0
F[C@]1(/C=C/CCc2[nH]ncc2/C=N\c2cccnc2)CCCOC1	5.4
F[C@]1(/C=C\CCc2[nH]ncc2/C=N/c2cccnc2)CCCOC1	7.0
F[C@]1(/C=C\CCc2[nH]ncc2/C=N\c2cccnc2)CCCOC1	28.5